Calculated conformers of COC(=O)[C@](O)(C#N)CC1CCC1 (isolated molecules, atoms numbered as in the SMILES, hydrogens last, machine-learned potential, ±0.4 kJ/mol)

conformer	shape	ΔE (kJ/mol)
1	C1-O2-C3-O4 0°; O2-C3-C5-O6 180°; C3-C5-O6-H17 -8°; C3-C5-C9-C10 -56°; C5-C9-C10-C11 -176°; hydrogen bond O6-H···O4 2.03 Å	0.0
2	C1-O2-C3-O4 3°; O2-C3-C5-O6 -175°; C3-C5-O6-H17 -13°; C3-C5-C9-C10 -175°; C5-C9-C10-C11 -180°; hydrogen bond O6-H···O4 2.03 Å	3.1
3	C1-O2-C3-O4 1°; O2-C3-C5-O6 -176°; C3-C5-O6-H17 -11°; C3-C5-C9-C10 -56°; C5-C9-C10-C11 -72°; hydrogen bond O6-H···O4 2.03 Å	3.1
4	C1-O2-C3-O4 -2°; O2-C3-C5-O6 154°; C3-C5-O6-H17 21°; C3-C5-C9-C10 65°; C5-C9-C10-C11 175°; hydrogen bond O6-H···O4 2.07 Å	8.4